## Reaction enthalpies from bond strengths (calculated, gas phase, 298.15 K, bond dissociation enthalpies in kJ/mol, from a machine-learned potential, ±2 kJ/mol)

ClCc1cccc(C2CO2)c1 + F -> FC1CO1 + ClCc1ccccc1: ΔH 47.1 kJ/mol
  broken: C-C in ClCc1cccc(C2CO2)c1 460.6, F-H in F 570.3
  formed: C-F in FC1CO1 511.6, C-H in ClCc1ccccc1 472.2

CC(C)(C)c1nc2ccc(S(C)(=O)=O)cc2[nH]1 + Cl -> CC(C)(C)Cl + CS(=O)(=O)c1ccc2nc[nH]c2c1: ΔH 36.7 kJ/mol
  broken: C-C in CC(C)(C)c1nc2ccc(S(C)(=O)=O)cc2[nH]1 449.1, Cl-H in Cl 431.1
  formed: C-Cl in CC(C)(C)Cl 357.3, C-H in CS(=O)(=O)c1ccc2nc[nH]c2c1 486.2

C=CC=C(C=O)[N+](=O)[O-] + Cl -> O=CCl + C=CC=C[N+](=O)[O-]: ΔH 6.8 kJ/mol
  broken: C-C in C=CC=C(C=O)[N+](=O)[O-] 413.3, Cl-H in Cl 431.1
  formed: C-Cl in O=CCl 347.1, C-H in C=CC=C[N+](=O)[O-] 490.5

COC(O)(CC=O)c1ccc(C#N)cc1 + C -> COC(O)(CC=O)c1ccc(C)cc1 + C#N: ΔH 37.3 kJ/mol
  broken: C-C in COC(O)(CC=O)c1ccc(C#N)cc1 560.4, C-H in C 438.0
  formed: C-C in COC(O)(CC=O)c1ccc(C)cc1 432.8, C-H in C#N 528.3

NC(=O)CC=CC(=O)CO + C -> CO + CC(=O)C=CCC(N)=O: ΔH 26.6 kJ/mol
  broken: O-C in NC(=O)CC=CC(=O)CO 373.6, C-H in C 438.0
  formed: O-C in CO 384.1, C-H in CC(=O)C=CCC(N)=O 400.9

CSc1c[nH]c(-c2ccccc2)n1 + CCl -> Cc1ccccc1 + CSc1c[nH]c(Cl)n1: ΔH 27.1 kJ/mol
  broken: C-C in CSc1c[nH]c(-c2ccccc2)n1 520.6, C-Cl in CCl 349.7
  formed: C-C in Cc1ccccc1 431.1, C-Cl in CSc1c[nH]c(Cl)n1 412.1